Vibrations, computed (isolated molecules, harmonic)

**CS(=O)(=O)[C@@H]1C=C1Oc1ccccc1, C10H10O3S**

Vibrational wavenumbers, cm⁻¹: 31, 43, 57, 85, 116, 195, 202, 223, 284, 325, 376, 392, 411, 421, 427, 487, 520, 546, 621, 640, 666, 706, 717, 732, 779, 799, 848, 852, 937, 969, 976, 991, 991, 1010, 1020, 1037, 1044, 1077, 1097, 1171, 1173, 1188, 1218, 1260, 1288, 1323, 1348, 1353, 1369, 1462, 1463, 1492, 1529, 1642, 1648, 1878, 3061, 3087, 3167, 3174, 3189, 3198, 3206, 3212, 3216, 3322
Zero-point energy: 4.915 eV
Entropy at 298.15 K (vibrations below 60 cm^-1 counted as 60): 476.3 J/(mol K)
Rotational constants (GHz): 1.260, 0.423, 0.352

**c1ncc2c(n1)SCCCCC2, C9H12N2S**

Vibrational wavenumbers, cm⁻¹: 85, 96, 132, 211, 216, 249, 312, 324, 389, 420, 430, 456, 506, 566, 611, 659, 699, 781, 783, 807, 842, 864, 921, 942, 958, 1004, 1021, 1044, 1078, 1116, 1124, 1145, 1163, 1185, 1198, 1243, 1252, 1274, 1298, 1315, 1324, 1368, 1378, 1395, 1399, 1428, 1458, 1473, 1484, 1490, 1493, 1502, 1576, 1606, 3020, 3033, 3036, 3044, 3053, 3069, 3075, 3082, 3103, 3111, 3155, 3194
Zero-point energy: 5.459 eV
Entropy at 298.15 K (vibrations below 60 cm^-1 counted as 60): 414.0 J/(mol K)
Rotational constants (GHz): 1.255, 0.782, 0.595

**CN(C)[C@@H]1CC[C@@H](C#N)C1=O, C8H12N2O**

Vibrational wavenumbers, cm⁻¹: 32, 88, 117, 145, 188, 226, 236, 242, 296, 356, 375, 426, 432, 480, 524, 542, 571, 723, 764, 867, 893, 916, 963, 998, 1041, 1071, 1084, 1120, 1133, 1137, 1168, 1183, 1196, 1240, 1270, 1306, 1306, 1323, 1338, 1360, 1394, 1444, 1473, 1489, 1499, 1506, 1512, 1518, 1532, 1807, 2296, 2989, 3004, 3013, 3041, 3059, 3068, 3085, 3088, 3120, 3126, 3131, 3137
Zero-point energy: 5.270 eV
Entropy at 298.15 K (vibrations below 60 cm^-1 counted as 60): 429.6 J/(mol K)
Rotational constants (GHz): 2.156, 0.738, 0.632

**N[C@@H](C=O)C(=O)Nc1ccc(Cl)c([C@@H](O)C(F)F)c1, C11H11ClF2N2O3**

Vibrational wavenumbers, cm⁻¹: 23, 30, 44, 66, 73, 91, 100, 120, 150, 177, 208, 228, 244, 268, 275, 297, 323, 335, 336, 352, 361, 432, 452, 484, 523, 538, 565, 602, 651, 687, 719, 724, 749, 772, 797, 819, 853, 854, 895, 916, 919, 950, 986, 1006, 1027, 1068, 1092, 1125, 1153, 1160, 1184, 1197, 1204, 1239, 1258, 1276, 1279, 1304, 1337, 1352, 1377, 1393, 1394, 1407, 1435, 1453, 1522, 1580, 1631, 1652, 1658, 1745, 1779, 3017, 3035, 3040, 3123, 3201, 3210, 3251, 3493, 3518, 3612, 3831
Zero-point energy: 5.989 eV
Entropy at 298.15 K (vibrations below 60 cm^-1 counted as 60): 582.7 J/(mol K)
Rotational constants (GHz): 0.612, 0.153, 0.131

**N[C@@H](C=O)C(=O)Nc1ccc(Cl)c([C@H](O)C(F)F)c1, C11H11ClF2N2O3**

Vibrational wavenumbers, cm⁻¹: 23, 30, 49, 65, 70, 89, 104, 119, 150, 179, 203, 225, 253, 268, 272, 292, 323, 335, 340, 354, 360, 432, 450, 490, 523, 539, 553, 608, 651, 685, 718, 725, 750, 772, 798, 819, 853, 856, 895, 916, 919, 952, 986, 1005, 1027, 1068, 1092, 1125, 1152, 1160, 1184, 1199, 1204, 1240, 1257, 1273, 1279, 1304, 1337, 1353, 1379, 1393, 1393, 1407, 1435, 1453, 1522, 1580, 1631, 1655, 1658, 1744, 1778, 3019, 3038, 3038, 3124, 3201, 3209, 3251, 3491, 3516, 3611, 3830
Zero-point energy: 5.989 eV
Entropy at 298.15 K (vibrations below 60 cm^-1 counted as 60): 583.3 J/(mol K)
Rotational constants (GHz): 0.587, 0.156, 0.133

**C1CC[C@@H]2CNC[C@H]2OC1, C8H15NO**

Vibrational wavenumbers, cm⁻¹: 85, 117, 213, 225, 301, 313, 354, 363, 444, 477, 532, 614, 708, 762, 809, 816, 855, 905, 938, 950, 972, 976, 1028, 1032, 1068, 1087, 1109, 1123, 1138, 1150, 1171, 1194, 1230, 1259, 1267, 1296, 1314, 1314, 1328, 1342, 1351, 1374, 1377, 1392, 1404, 1409, 1427, 1468, 1482, 1493, 1496, 1500, 1508, 1512, 2974, 2984, 3017, 3022, 3029, 3031, 3034, 3055, 3062, 3077, 3081, 3097, 3106, 3126, 3514
Zero-point energy: 6.235 eV
Entropy at 298.15 K (vibrations below 60 cm^-1 counted as 60): 382.0 J/(mol K)
Rotational constants (GHz): 2.281, 1.142, 0.838